Deprotonation enthalpies of CN(C)CSC[N+](=O)[O-] (calculated, isolated molecules, 298.15 K, machine-learned potential, ±2 kJ/mol):

ion formed	atom	deprotonation enthalpy (kJ/mol)
CN(C)CS[CH-][N+](=O)[O-]	C	1446